**Proton affinities (computed, isolated molecules, 298.15 K, from a machine-learned potential, ±0.02 eV)**

**ClC1CCCCO1**

{"ion_formed": "ClC1CCCC[OH+]1", "atom": "O", "proton_affinity_ev": 8.206}

**FC1CCCC(Br)O1**

{"ion_formed": "FC1CCCC(Br)[OH+]1", "atom": "O", "proton_affinity_ev": 7.960}

**FC1CCCC(F)O1**

{"ion_formed": "FC1CCCC(F)[OH+]1", "atom": "O", "proton_affinity_ev": 7.803}

**N#CC1CCCC(O)O1**

{"ion_formed": "[NH+]#CC1CCCC(O)O1", "atom": "N", "proton_affinity_ev": 8.279}
{"ion_formed": "N#CC1CCCC(O)[OH+]1", "atom": "O", "proton_affinity_ev": 8.089}
{"ion_formed": "N#CC1CCCC([OH2+])O1", "atom": "O", "proton_affinity_ev": 7.818}

**N#CC1CCCC(S)O1**

{"ion_formed": "[NH+]#CC1CCCC(S)O1", "atom": "N", "proton_affinity_ev": 8.354}
{"ion_formed": "N#CC1CCCC([SH2+])O1", "atom": "S", "proton_affinity_ev": 8.085}
{"ion_formed": "N#CC1CCCC(S)[OH+]1", "atom": "O", "proton_affinity_ev": 8.069}